Bond dissociation enthalpy by substituent (computed, isolated molecules, 298.15 K, from a machine-learned potential, ±0.6 kcal/mol):

substituent: molecule, product, bond dissociation enthalpy (kcal/mol)
- carboxymethyl: O=C(O)CCc1cccc(CO)c1, O=C(O)CCc1c[c]cc(CO)c1 + [H], 112.5
- propargyl: C#CCCc1cccc(CO)c1, C#CCCc1c[c]cc(CO)c1 + [H], 112.5
- ethyl: CCCc1cccc(CO)c1, CCCc1c[c]cc(CO)c1 + [H], 112.4
- cyclobutyl: OCc1cccc(CC2CCC2)c1, OCc1c[c]cc(CC2CCC2)c1 + [H], 112.4
- H: Cc1cccc(CO)c1, Cc1c[c]cc(CO)c1 + [H], 112.5